## Calculated reaction enthalpies from bond strengths (isolated molecules, 298.15 K, bond dissociation enthalpies in kcal/mol, from a machine-learned potential, ±0.6 kcal/mol)

CC(=O)OCC(=O)NCC(=O)O + Br → CC(=O)OCC(=O)Br + NCC(=O)O
Broken: C-N in CC(=O)OCC(=O)NCC(=O)O 98.4, Br-H in Br 87.2
Formed: C-Br in CC(=O)OCC(=O)Br 69.4, N-H in NCC(=O)O 100.9
ΔH = 185.6 - 170.3 = 15.3 kcal/mol

CC(=O)OCC(=O)NCC1CC1 + O → CO + O=COCC(=O)NCC1CC1
Broken: C-C in CC(=O)OCC(=O)NCC1CC1 94.8, O-H in O 118.6
Formed: C-O in CO 91.8, C-H in O=COCC(=O)NCC1CC1 99.4
ΔH = 213.4 - 191.2 = 22.2 kcal/mol

CC(=O)OCC(=O)NCCO + OO → CC(=O)OCC(=O)NCO + OCO
Broken: C-C in CC(=O)OCC(=O)NCCO 82.5, O-O in OO 50.1
Formed: C-O in CC(=O)OCC(=O)NCO 92.3, C-O in OCO 98.7
ΔH = 132.6 - 191.0 = -58.4 kcal/mol

CC(=O)OCC(=O)NCF + N → NC(=O)NCF + COC(C)=O
Broken: C-C in CC(=O)OCC(=O)NCF 86.7, N-H in N 107.2
Formed: C-N in NC(=O)NCF 98.4, C-H in COC(C)=O 99.4
ΔH = 193.9 - 197.8 = -3.9 kcal/mol

CC(=O)OCC(=O)NCN + CCl → C + CC(=O)OCC(=O)NC(N)Cl
Broken: H-C in CC(=O)OCC(=O)NCN 93.8, C-Cl in CCl 83.6
Formed: H-C in C 104.7, C-Cl in CC(=O)OCC(=O)NC(N)Cl 79.8
ΔH = 177.4 - 184.5 = -7.1 kcal/mol